Calculated positions (Å), a relaxed molecule. Atoms in the order of the SMILES, hydrogens last

# OCC/C=N\Cc1ccc(C(F)(F)F)cc1

28
OCC/C=N\Cc1ccc(C(F)(F)F)cc1
O -2.00 -2.38 -1.88
C -1.77 -2.15 -3.25
C -1.07 -0.81 -3.50
C 0.30 -0.82 -2.88
N 0.68 -0.30 -1.78
C -0.28 0.46 -0.99
C 0.19 0.65 0.43
C 1.55 0.64 0.75
C 1.96 0.87 2.05
C 1.02 1.12 3.05
C 1.48 1.32 4.46
F 0.56 1.91 5.22
F 2.59 2.08 4.51
F 1.79 0.16 5.06
C -0.34 1.13 2.74
C -0.74 0.89 1.43
H -1.16 -2.54 -1.45
H -2.74 -2.15 -3.73
H -1.18 -2.96 -3.69
H -0.96 -0.67 -4.58
H -1.68 -0.01 -3.12
H 1.06 -1.39 -3.42
H -1.27 -0.01 -0.97
H -0.40 1.45 -1.45
H 2.27 0.45 -0.03
H 3.01 0.87 2.30
H -1.07 1.31 3.52
H -1.80 0.89 1.20